**Computed vibrations of C=CC/C=C/C=C/N, C7H11N (gas phase, harmonic)**

Harmonic vibrations (cm^-1): 48, 69, 118, 145, 170, 285, 314, 351, 394, 407, 474, 558, 627, 667, 804, 855, 902, 932, 940, 948, 1000, 1020, 1057, 1072, 1130, 1187, 1206, 1248, 1295, 1316, 1325, 1328, 1335, 1398, 1455, 1480, 1651, 1683, 1693, 1724, 3022, 3069, 3126, 3138, 3140, 3145, 3151, 3173, 3234, 3567, 3675
Zero-point energy: 103.0 kcal/mol
Entropy at 298.15 K (vibrations below 60 cm^-1 counted as 60): 398.7 J/(mol K)
Rotational constants (GHz): 11.115, 0.577, 0.570